Computed conformers of CC[C@H]1NCO[C@H]2CC[C@@](C)(N)[C@@]12C(=O)Nc1nnc[nH]1 (gas phase, atoms numbered as in the SMILES, hydrogens last, ±0.1 kcal/mol):

conformer: shape | relative energy (kcal/mol)
1: C1-C2-C3-N4 69°; C9-C10-N12-H39 175°; C10-C13-C14-O15 39°; C13-C14-N16-C17 -174°; C14-N16-C17-N18 176°; hydrogen bond N16-H···O6 2.15 Å; hydrogen bond N21-H···O15 2.07 Å | 0.00
2: C1-C2-C3-N4 67°; C9-C10-N12-H39 69°; C10-C13-C14-O15 -73°; C13-C14-N16-C17 -178°; C14-N16-C17-N18 179°; C2 on C3 equatorial; C8 on C7 equatorial; C10 on C13 axial; C14 on C13 equatorial; hydrogen bond N21-H···O15 2.05 Å | 1.39
3: C1-C2-C3-N4 70°; C9-C10-N12-H39 -179°; C10-C13-C14-O15 37°; C13-C14-N16-C17 -174°; C14-N16-C17-N18 176°; hydrogen bond N16-H···O6 2.17 Å; hydrogen bond N21-H···O15 2.06 Å | 1.79
4: C1-C2-C3-N4 61°; C9-C10-N12-H39 179°; C10-C13-C14-O15 -117°; C13-C14-N16-C17 179°; C14-N16-C17-N18 178°; C2 on C3 equatorial; C8 on C7 equatorial; C10 on C13 axial; C14 on C13 equatorial; hydrogen bond N12-H···O6 2.12 Å; hydrogen bond N21-H···O15 2.06 Å | 2.22
5: C1-C2-C3-N4 75°; C9-C10-N12-H39 173°; C10-C13-C14-O15 40°; C13-C14-N16-C17 -174°; C14-N16-C17-N18 175°; hydrogen bond N16-H···O6 2.19 Å; hydrogen bond N21-H···O15 2.06 Å | 2.22